Computed conformers (gas phase, atoms numbered as in the SMILES, hydrogens last, machine-learned potential, ±0.4 kJ/mol)

**CNc1cc(/C=C/c2nnnc3nnncc23)ccn1**

conformer	shape	relative energy (kJ/mol)
1	C1-N2-C3-C4 12°; C4-C5-C6-C7 171°; C6-C7-C8-N9 -1°	0.00
2	C1-N2-C3-C4 -170°; C4-C5-C6-C7 175°; C6-C7-C8-N9 1°	0.56
3	C1-N2-C3-C4 13°; C4-C5-C6-C7 -14°; C6-C7-C8-N9 -5°	1.87
4	C1-N2-C3-C4 170°; C4-C5-C6-C7 -19°; C6-C7-C8-N9 -4°	4.24
5	C1-N2-C3-C4 -170°; C4-C5-C6-C7 -176°; C6-C7-C8-N9 150°	7.49

**CNc1cc(/C=C\c2nnnc3nnncc23)ccn1**

conformer	shape	relative energy (kJ/mol)
1	C1-N2-C3-C4 14°; C4-C5-C6-C7 -39°; C6-C7-C8-N9 131°	0.00
2	C1-N2-C3-C4 -14°; C4-C5-C6-C7 41°; C6-C7-C8-N9 -130°	0.10
3	C1-N2-C3-C4 173°; C4-C5-C6-C7 42°; C6-C7-C8-N9 -131°	3.26
4	C1-N2-C3-C4 173°; C4-C5-C6-C7 141°; C6-C7-C8-N9 134°	5.33
5	C1-N2-C3-C4 171°; C4-C5-C6-C7 142°; C6-C7-C8-N9 134°	5.33

**CNc1cc(/C=N/O)on1**

conformer	shape	relative energy (kJ/mol)
1	C1-N2-C3-C4 169°; C4-C5-C6-N7 -2°; C6-N7-O8-H17 180°	0.00
2	C1-N2-C3-C4 -31°; C4-C5-C6-N7 1°; C6-N7-O8-H17 180°	3.46
3	C1-N2-C3-C4 170°; C4-C5-C6-N7 179°; C6-N7-O8-H17 180°	5.00
4	C1-N2-C3-C4 -31°; C4-C5-C6-N7 180°; C6-N7-O8-H17 180°	8.80

**CNc1cc(/C=N\O)on1**

conformer	shape	relative energy (kJ/mol)
1	C1-N2-C3-C4 -170°; C4-C5-C6-N7 1°; C6-N7-O8-H17 180°	0.00
2	C1-N2-C3-C4 29°; C4-C5-C6-N7 0°; C6-N7-O8-H17 180°	3.64
3	C1-N2-C3-C4 170°; C4-C5-C6-N7 179°; C6-N7-O8-H17 -180°	16.18
4	C1-N2-C3-C4 -32°; C4-C5-C6-N7 179°; C6-N7-O8-H17 -180°	19.69
5	C1-N2-C3-C4 170°; C4-C5-C6-N7 180°; C6-N7-O8-H17 0°	19.70

**CNc1cc(C/C=N\O)cs1**

conformer	shape	relative energy (kJ/mol)
1	C1-N2-C3-C4 -12°; C4-C5-C6-C7 63°; C5-C6-C7-N8 -97°; C7-N8-O9-H20 -177°	0.00
2	C1-N2-C3-C4 -11°; C4-C5-C6-C7 -63°; C5-C6-C7-N8 98°; C7-N8-O9-H20 177°	0.07
3	C1-N2-C3-C4 159°; C4-C5-C6-C7 -62°; C5-C6-C7-N8 98°; C7-N8-O9-H20 177°	3.14
4	C1-N2-C3-C4 160°; C4-C5-C6-C7 60°; C5-C6-C7-N8 -98°; C7-N8-O9-H20 -177°	3.27
5	C1-N2-C3-C4 -162°; C4-C5-C6-C7 -62°; C5-C6-C7-N8 129°; C7-N8-O9-H20 -180°	4.13

**CNc1cc(CCO)c(N)cc1OC(=O)c1nn[nH]n1**

conformer	shape	relative energy (kJ/mol)
1	C1-N2-C3-C4 18°; C4-C5-C6-C7 91°; C5-C6-C7-O8 58°; C6-C7-O8-H30 -73°; C5-C9-N10-H31 45°; hydrogen bond N10-H···O8 2.26 Å	0.00
2	C1-N2-C3-C4 -2°; C4-C5-C6-C7 91°; C5-C6-C7-O8 58°; C6-C7-O8-H30 -75°; C5-C9-N10-H31 171°; hydrogen bond N2-H···O15 2.09 Å; hydrogen bond N10-H···O8 2.24 Å	0.32
3	C1-N2-C3-C4 -3°; C4-C5-C6-C7 99°; C5-C6-C7-O8 77°; C6-C7-O8-H30 -47°; C5-C9-N10-H31 -40°; hydrogen bond N2-H···O15 2.08 Å	3.97
4	C1-N2-C3-C4 2°; C4-C5-C6-C7 101°; C5-C6-C7-O8 176°; C6-C7-O8-H30 -179°; C5-C9-N10-H31 -31°; hydrogen bond N2-H···O15 2.08 Å	9.77
5	C1-N2-C3-C4 -2°; C4-C5-C6-C7 101°; C5-C6-C7-O8 174°; C6-C7-O8-H30 66°; C5-C9-N10-H31 -31°; hydrogen bond N2-H···O15 2.08 Å	10.39